Vibrations, computed (gas phase, harmonic):

**COCOC(=O)c1cccc(C#N)c1, C10H9NO3**

Vibrational wavenumbers, cm⁻¹: 26, 44, 70, 93, 119, 134, 171, 192, 207, 289, 342, 384, 412, 434, 455, 490, 557, 568, 606, 683, 694, 766, 780, 835, 892, 940, 962, 968, 973, 1014, 1017, 1090, 1114, 1141, 1185, 1186, 1198, 1219, 1252, 1301, 1326, 1341, 1349, 1444, 1458, 1479, 1502, 1513, 1519, 1520, 1633, 1651, 1796, 2283, 3020, 3061, 3094, 3162, 3172, 3200, 3213, 3221, 3229
Zero-point energy: 4.773 eV
Entropy at 298.15 K (vibrations below 60 cm^-1 counted as 60): 477.9 J/(mol K)
Rotational constants (GHz): 1.145, 0.388, 0.305

**CC(=O)CN(C)C(=O)CC#N, C7H10N2O2**

Vibrational wavenumbers, cm⁻¹: 39, 50, 65, 78, 109, 122, 142, 169, 297, 303, 353, 363, 401, 451, 459, 482, 582, 625, 708, 801, 826, 856, 947, 964, 982, 1032, 1078, 1148, 1157, 1207, 1212, 1257, 1309, 1343, 1382, 1401, 1446, 1449, 1467, 1474, 1484, 1488, 1509, 1538, 1735, 1789, 2299, 3044, 3044, 3060, 3076, 3114, 3117, 3121, 3147, 3167, 3167
Zero-point energy: 4.552 eV
Entropy at 298.15 K (vibrations below 60 cm^-1 counted as 60): 464.3 J/(mol K)
Rotational constants (GHz): 2.566, 0.619, 0.576

**CS/C=C\COO, C4H8O2S**

Vibrational wavenumbers, cm⁻¹: 60, 110, 152, 174, 212, 233, 338, 405, 457, 475, 655, 690, 749, 817, 851, 921, 948, 980, 1004, 1023, 1102, 1224, 1292, 1354, 1374, 1404, 1431, 1465, 1480, 1492, 1670, 3031, 3050, 3076, 3142, 3152, 3156, 3176, 3618
Zero-point energy: 3.220 eV
Entropy at 298.15 K (vibrations below 60 cm^-1 counted as 60): 380.5 J/(mol K)
Rotational constants (GHz): 3.900, 1.425, 1.172